Electron affinities of radicals (computed, gas phase, 298.15 K, from a machine-learned potential, ±0.5 kcal/mol)

radical: anion; electron affinity (kcal/mol)
- CNC(=O)[C](N)[Si](C)(C)C: CNC(=O)[C-](N)[Si](C)(C)C; 29.8
- CNC(=O)C([NH])[Si](C)(C)C: CNC(=O)C([NH-])[Si](C)(C)C; 31.4
- [O]Cc1ccco1: [O-]Cc1ccco1; 49.5
- FC(F)(F)C1=CC=C(C2CC2)[N]1: FC(F)(F)c1ccc(C2CC2)[n-]1; 62.5
- C[N]C(=O)C(N)[Si](C)(C)C: C[N-]C(=O)C(N)[Si](C)(C)C; 65.0
- O=C([CH][SiH3])Cc1ccc([N+](=O)[O-])cc1: O=C([CH-][SiH3])Cc1ccc([N+](=O)[O-])cc1; 67.2
- O=C([CH]c1ccc([N+](=O)[O-])cc1)C[SiH3]: O=C([CH-]c1ccc([N+](=O)[O-])cc1)C[SiH3]; 68.4